# Effects of one substituent (computed, isolated molecules, 298.15 K, ±2 kJ/mol)

## Bond dissociation enthalpy

substituent: molecule, product, bond dissociation enthalpy (kJ/mol)
dimethylamino: CC(=O)OCOCN(C)C, CC(=O)O[CH]OCN(C)C + [H], 408
amino: CC(=O)OCOCN, CC(=O)O[CH]OCN + [H], 408
ethyl: CCCOCOC(C)=O, CCCO[CH]OC(C)=O + [H], 409
H: COCOC(C)=O, CO[CH]OC(C)=O + [H], 409
carbamoyl: CC(=O)OCOCC(N)=O, CC(=O)O[CH]OCC(N)=O + [H], 409
isopropyl: CC(=O)OCOCC(C)C, CC(=O)O[CH]OCC(C)C + [H], 410
vinyl: C=CCOCOC(C)=O, C=CCO[CH]OC(C)=O + [H], 410
cyclopropyl: CC(=O)OCOCC1CC1, CC(=O)O[CH]OCC1CC1 + [H], 411
fluoromethyl: CC(=O)OCOCCF, CC(=O)O[CH]OCCF + [H], 411
methyl: CCOCOC(C)=O, CCO[CH]OC(C)=O + [H], 411
tert-butyl: CC(=O)OCOCC(C)(C)C, CC(=O)O[CH]OCC(C)(C)C + [H], 411
trimethylsilyl: CC(=O)OCOC[Si](C)(C)C, CC(=O)O[CH]OC[Si](C)(C)C + [H], 412
methoxy: COCOCOC(C)=O, COCO[CH]OC(C)=O + [H], 413
acetoxy: CC(=O)OCOCOC(C)=O, CC(=O)O[CH]OCOC(C)=O + [H], 413
methylthio: CSCOCOC(C)=O, CSCO[CH]OC(C)=O + [H], 413
acetyl: CC(=O)COCOC(C)=O, CC(=O)CO[CH]OC(C)=O + [H], 414
hydroxymethyl: CC(=O)OCOCCO, CC(=O)O[CH]OCCO + [H], 414
ethynyl: C#CCOCOC(C)=O, C#CCO[CH]OC(C)=O + [H], 414
aminomethyl: CC(=O)OCOCCN, CC(=O)O[CH]OCCN + [H], 415
2-hydroxyethyl: CC(=O)OCOCCCO, CC(=O)O[CH]OCCCO + [H], 416
formyl: CC(=O)OCOCC=O, CC(=O)O[CH]OCC=O + [H], 416
benzyl: CC(=O)OCOCCc1ccccc1, CC(=O)O[CH]OCCc1ccccc1 + [H], 417
bromo: CC(=O)OCOCBr, CC(=O)O[CH]OCBr + [H], 417
trifluoromethyl: CC(=O)OCOCC(F)(F)F, CC(=O)O[CH]OCC(F)(F)F + [H], 418
chloro: CC(=O)OCOCCl, CC(=O)O[CH]OCCl + [H], 418
acetamido: CC(=O)NCOCOC(C)=O, CC(=O)NCO[CH]OC(C)=O + [H], 418
phenyl: CC(=O)OCOCc1ccccc1, CC(=O)O[CH]OCc1ccccc1 + [H], 418
methoxycarbonyl: COC(=O)COCOC(C)=O, COC(=O)CO[CH]OC(C)=O + [H], 419
methylsulfonyl: CC(=O)OCOCS(C)(=O)=O, CC(=O)O[CH]OCS(C)(=O)=O + [H], 419
cyano: CC(=O)OCOCC#N, CC(=O)O[CH]OCC#N + [H], 420
fluoro: CC(=O)OCOCF, CC(=O)O[CH]OCF + [H], 422
carboxy: CC(=O)OCOCC(=O)O, CC(=O)O[CH]OCC(=O)O + [H], 423
nitro: CC(=O)OCOC[N+](=O)[O-], CC(=O)O[CH]OC[N+](=O)[O-] + [H], 424
mercapto: CC(=O)OCOCS, CC(=O)O[CH]OCS + [H], 425
hydroxy: CC(=O)OCOCO, CC(=O)O[CH]OCO + [H], 426

methyl: CCc1ccc(C)cc1, CCc1c[c]c(C)cc1 + [H], 470
4-pyridyl: CCc1ccc(-c2ccncc2)cc1, CCc1c[c]c(-c2ccncc2)cc1 + [H], 470
acetamido: CCc1ccc(NC(C)=O)cc1, CCc1c[c]c(NC(C)=O)cc1 + [H], 471
hydroxy: CCc1ccc(O)cc1, CCc1c[c]c(O)cc1 + [H], 473
carboxy: CCc1ccc(C(=O)O)cc1, CCc1c[c]c(C(=O)O)cc1 + [H], 476
acetoxy: CCc1ccc(OC(C)=O)cc1, CCc1c[c]c(OC(C)=O)cc1 + [H], 476
ethynyl: C#Cc1ccc(CC)cc1, C#Cc1[c]cc(CC)cc1 + [H], 476
bromo: CCc1ccc(Br)cc1, CCc1c[c]c(Br)cc1 + [H], 476
trifluoromethyl: CCc1ccc(C(F)(F)F)cc1, CCc1c[c]c(C(F)(F)F)cc1 + [H], 477
methylsulfonyl: CCc1ccc(S(C)(=O)=O)cc1, CCc1c[c]c(S(C)(=O)=O)cc1 + [H], 478
cyano: CCc1ccc(C#N)cc1, CCc1c[c]c(C#N)cc1 + [H], 478

## Proton affinity

substituent: molecule, product, proton affinity (kJ/mol)
nitro: Cc1nc([N+](=O)[O-])co1, Cc1[nH+]c([N+](=O)[O-])co1, 841
cyano: Cc1nc(C#N)co1, Cc1[nH+]c(C#N)co1, 845
trifluoromethyl: Cc1nc(C(F)(F)F)co1, Cc1[nH+]c(C(F)(F)F)co1, 859
fluoro: Cc1nc(F)co1, Cc1[nH+]c(F)co1, 861
methylsulfonyl: Cc1nc(S(C)(=O)=O)co1, Cc1[nH+]c(S(C)(=O)=O)co1, 871
chloro: Cc1nc(Cl)co1, Cc1[nH+]c(Cl)co1, 879
bromo: Cc1nc(Br)co1, Cc1[nH+]c(Br)co1, 885
formyl: Cc1nc(C=O)co1, Cc1[nH+]c(C=O)co1, 886
hydroxy: Cc1nc(O)co1, Cc1[nH+]c(O)co1, 891
carboxy: Cc1nc(C(=O)O)co1, Cc1[nH+]c(C(=O)O)co1, 892
carbamoyl: Cc1nc(C(N)=O)co1, Cc1[nH+]c(C(N)=O)co1, 893
ethynyl: C#Cc1coc(C)n1, C#Cc1coc(C)[nH+]1, 901
acetyl: CC(=O)c1coc(C)n1, CC(=O)c1coc(C)[nH+]1, 902
acetoxy: CC(=O)Oc1coc(C)n1, CC(=O)Oc1coc(C)[nH+]1, 905
H: Cc1ncco1, Cc1[nH+]cco1, 905
methoxycarbonyl: COC(=O)c1coc(C)n1, COC(=O)c1coc(C)[nH+]1, 909
vinyl: C=Cc1coc(C)n1, C=Cc1coc(C)[nH+]1, 912
methylthio: CSc1coc(C)n1, CSc1coc(C)[nH+]1, 913
amino: Cc1nc(N)co1, Cc1[nH+]c(N)co1, 914
methoxy: COc1coc(C)n1, COc1coc(C)[nH+]1, 915
acetamido: CC(=O)Nc1coc(C)n1, CC(=O)Nc1coc(C)[nH+]1, 921
methyl: Cc1coc(C)n1, Cc1coc(C)[nH+]1, 921
phenyl: Cc1nc(-c2ccccc2)co1, Cc1[nH+]c(-c2ccccc2)co1, 922
hydroxymethyl: Cc1nc(CO)co1, Cc1[nH+]c(CO)co1, 923
ethyl: CCc1coc(C)n1, CCc1coc(C)[nH+]1, 925
dimethylamino: Cc1nc(N(C)C)co1, Cc1[nH+]c(N(C)C)co1, 925
isopropyl: Cc1nc(C(C)C)co1, Cc1[nH+]c(C(C)C)co1, 928
tert-butyl: Cc1nc(C(C)(C)C)co1, Cc1[nH+]c(C(C)(C)C)co1, 931
cyclopropyl: Cc1nc(C2CC2)co1, Cc1[nH+]c(C2CC2)co1, 933
benzyl: Cc1nc(Cc2ccccc2)co1, Cc1[nH+]c(Cc2ccccc2)co1, 935
aminomethyl: Cc1nc(CN)co1, Cc1[nH+]c(CN)co1, 939